Heats of reaction, calculated (isolated molecules, 298.15 K, machine-learned potential, ±0.6 kcal/mol)

reaction	type	reaction enthalpy (kcal/mol)	Gibbs energy of reaction (kcal/mol)
COCCC[N+](C)(C)[O-] + chlorine, ClCl → COC(Cl)CC[N+](C)(C)[O-] + hydrogen chloride, Cl	chlorination of a saturated carbon	-35.4	-34.3
COCCC[N+](C)(C)[O-] + methane, C → CCOC + CC[N+](C)(C)[O-]	exchange of groups with methane	3.2	1.1
COCCC[N+](C)(C)[O-] + chlorine, ClCl → COCCC[N+](C)([O-])CCl + hydrogen chloride, Cl	chlorination of a saturated carbon	-29.2	-28.5
COCCC[N+](C)(C)[O-] + methane, C → CCCOC + C[N+](C)(C)[O-]	exchange of groups with methane	5.0	3.4
CC(C)CN=CS(C)=O + methane, C → ethane, CC + CCCN=CS(C)=O	exchange of groups with methane	4.4	3.4
CC(C)CN=CS(C)=O + hydrogen, [H][H] → CC(C)CNCS(C)=O	hydrogenation of the C=N bond	-25.1	-16.0
CC(C)CN=CS(C)=O + chlorine, ClCl → CC(C)C(Cl)N=CS(C)=O + hydrogen chloride, Cl	chlorination of a saturated carbon	-29.6	-28.9
CC(C)CN=CS(C)=O + chlorine, ClCl → CS(=O)C=NCC(C)(C)Cl + hydrogen chloride, Cl	chlorination of a saturated carbon	-33.3	-32.1